# Computed bond dissociation enthalpy by substituent (isolated molecules, 298.15 K, machine-learned potential, ±0.02 eV)

substituent	molecule	product	bond dissociation enthalpy (eV)
H	2-ethylfuran (CCc1ccco1)	C[CH]c1ccco1 + [H]	3.676
chloromethyl	ClCCCc1ccco1	ClCC[CH]c1ccco1 + [H]	3.722
hydroxymethyl	OCCCc1ccco1	OCC[CH]c1ccco1 + [H]	3.718
carboxy	O=C(O)CCc1ccco1	O=C(O)C[CH]c1ccco1 + [H]	3.745
ethyl	CCCCc1ccco1	CCC[CH]c1ccco1 + [H]	3.684
methyl	CCCc1ccco1	CC[CH]c1ccco1 + [H]	3.693
hydroxy	2-(2-hydroxyethyl)furan (OCCc1ccco1)	OC[CH]c1ccco1 + [H]	3.755
amino	NCCc1ccco1	NC[CH]c1ccco1 + [H]	3.742
4-methylphenyl	Cc1ccc(CCc2ccco2)cc1	Cc1ccc(C[CH]c2ccco2)cc1 + [H]	3.744
cyano	N#CCCc1ccco1	N#CC[CH]c1ccco1 + [H]	3.728

substituent	molecule	product	bond dissociation enthalpy (eV)
difluoromethyl	C#CC(O)(CC(F)F)OC	C#C[C](CC(F)F)OC + [OH]	3.647
carboxymethyl	C#CC(O)(CCC(=O)O)OC	C#C[C](CCC(=O)O)OC + [OH]	3.695
H	C#CC(C)(O)OC	C#C[C](C)OC + [OH]	3.681
acetamido	C#CC(O)(CNC(C)=O)OC	C#C[C](CNC(C)=O)OC + [OH]	3.898
methylthio	C#CC(O)(CSC)OC	C#C[C](CSC)OC + [OH]	3.770
nitro	C#CC(O)(C[N+](=O)[O-])OC	C#C[C](C[N+](=O)[O-])OC + [OH]	3.718